Distorted molecules, computed forces (meV/Å, ±9) and positions (Å). Atoms in the order of the SMILES, hydrogens last

CC#C[C@@H]1C=C1C#N:

Energy above the relaxed shape: 859 meV

C1: force (6385, 225, 873); at (-0.133, 0.523, 2.839)
C2: force (-1255, -220, -1600); at (-0.247, 0.336, 1.459)
C3: force (24, -39, -237); at (-0.515, 0.181, 0.294)
C4: force (108, 21, 16); at (-0.828, -0.001, -1.106)
C5: force (4, -14, 2); at (-0.551, -1.318, -1.785)
C6: force (19, -2, -60); at (0.270, -0.361, -2.084)
C7: force (-40, -24, 18); at (1.416, 0.108, -2.741)
N8: force (21, 16, -11); at (2.356, 0.525, -3.275)
H9: force (-3145, -99, -332); at (1.160, 0.567, 3.007)
H10: force (-1086, 1394, 468); at (-0.340, 1.465, 3.233)
H11: force (-1053, -1260, 835); at (-0.314, -0.282, 3.474)
H12: force (13, -4, 21); at (-1.650, 0.601, -1.476)
H13: force (2, 8, 7); at (-0.841, -2.348, -1.866)

Bond to hydrogen, length, relaxed length, force on H away from its neighbour:
C1–H9 1.305 1.088 -3163
C1–H10 1.042 1.089 1653
C1–H11 1.041 1.088 1667
C4–H12 1.084 1.084 -19
C5–H13 1.073 1.073 -9

O=C[C@@H](O)[C@H](O)CCF:

Energy above the relaxed shape: 11386 meV

O1: force (305, 1109, 564); at (-0.691, 2.964, -1.613)
C2: force (-3488, -2186, -4564); at (-0.543, 1.781, -1.670)
C3: force (-317, -2076, -9674); at (0.390, 0.978, -0.848)
O4: force (9232, -15847, 9764); at (0.957, 1.906, -0.211)
C5: force (17680, -18674, -16769); at (-0.475, -0.011, -0.199)
O6: force (-19914, 17375, 24052); at (-0.998, 0.550, 0.535)
C7: force (-2772, -5240, -5937); at (0.611, -0.985, 0.589)
C8: force (4274, 12829, 7069); at (-0.191, -2.390, 1.225)
F9: force (-3457, -5377, -5387); at (-0.794, -2.949, 0.345)
H10: force (1430, 749, 1491); at (-1.256, 1.195, -2.448)
H11: force (-380, 429, 336); at (1.083, 0.447, -1.560)
H12: force (-5018, 18594, -3449); at (0.785, 2.650, -0.320)
H13: force (933, 3386, 1357); at (-1.021, -0.982, -0.937)
H14: force (-492, -2027, -1629); at (-0.633, 1.372, 1.029)
H15: force (-31, 25, 1236); at (1.255, -1.333, -0.276)
H16: force (2149, 2181, 3140); at (1.125, -0.542, 1.311)
H17: force (1199, -3306, -865); at (-0.918, -1.516, 1.861)
H18: force (-1330, -1944, -734); at (0.675, -2.625, 1.895)

Bond to hydrogen, length, relaxed length, force on H away from its neighbour:
C2–H10 1.207 1.099 -2169
C3–H11 1.127 1.098 -648
O4–H12 0.771 0.967 19541
C5–H13 1.336 1.091 -3591
O6–H14 1.026 0.963 -2583
C7–H15 1.133 1.091 -969
C7–H16 0.991 1.093 4378
C8–H17 1.303 1.089 -3310
C8–H18 1.120 1.088 -1060

O=[N+]([O-])c1ccc(/C=C/C=C/[C@@H]2CO2)cc1:

Energy above the relaxed shape: 2539 meV

O1: force (-609, 1909, -1327); at (0.391, -4.282, -4.466)
N2: force (3706, -5050, 10379); at (-0.098, -3.128, -4.785)
O3: force (-2862, 2572, -7476); at (-0.522, -2.819, -5.768)
C4: force (-557, 1261, -2881); at (-0.206, -2.273, -3.516)
C5: force (293, 984, 2016); at (-0.793, -1.056, -3.747)
C6: force (-929, -1473, -6447); at (-0.918, -0.133, -2.636)
C7: force (1673, -481, 5874); at (-0.520, -0.456, -1.464)
C8: force (1853, -3714, -177); at (-0.596, 0.530, -0.314)
C9: force (-1671, 2567, -1776); at (0.039, 0.355, 0.885)
C10: force (-2061, -277, -3422); at (-0.156, 1.443, 1.842)
C11: force (2388, 2218, 6656); at (0.372, 1.381, 2.990)
C12: force (-2757, -864, -4515); at (0.252, 2.464, 4.124)
C13: force (4679, 2789, 1357); at (1.255, 2.767, 5.040)
O14: force (-1964, -1580, 1621); at (0.206, 2.020, 5.443)
C15: force (2302, -1666, 5097); at (0.019, -1.726, -1.305)
C16: force (-603, -1262, -718); at (0.279, -2.628, -2.279)
H17: force (-399, 232, -772); at (-1.064, -0.774, -4.728)
H18: force (-1113, 2470, -602); at (-1.291, 0.793, -2.830)
H19: force (-1000, 1675, 108); at (-1.187, 1.345, -0.556)
H20: force (217, -621, 93); at (0.735, -0.414, 1.110)
H21: force (413, -511, -99); at (-0.852, 2.265, 1.602)
H22: force (225, -910, -246); at (1.078, 0.655, 3.327)
H23: force (182, -123, 132); at (-0.489, 3.232, 3.880)
H24: force (-278, 403, 101); at (2.204, 2.210, 4.962)
H25: force (-329, -1749, -666); at (1.379, 3.831, 5.469)
H26: force (-1094, 865, -2829); at (0.397, -2.049, -0.191)
H27: force (293, 339, 516); at (0.635, -3.648, -2.191)

Bond to hydrogen, length, relaxed length, force on H away from its neighbour:
C5–H17 1.056 1.078 881
C6–H18 1.017 1.082 2772
C8–H19 1.035 1.085 1864
C9–H20 1.061 1.084 612
C10–H21 1.103 1.086 -620
C11–H22 1.067 1.085 690
C12–H23 1.095 1.084 -239
C13–H24 1.103 1.082 -450
C13–H25 1.154 1.083 -1896
C15–H26 1.220 1.080 -3151
C16–H27 1.084 1.078 -181

CCSSCC:

Energy above the relaxed shape: 837 meV

C1: force (-2168, 251, -2723); at (-2.597, -0.964, 0.496)
C2: force (1387, 3708, 4397); at (-1.428, -1.345, -0.392)
S3: force (39, 550, -897); at (-0.732, 0.148, -1.163)
S4: force (-61, -894, -282); at (-0.109, 1.442, 0.302)
C5: force (472, 1883, 4021); at (1.564, 0.812, 0.550)
C6: force (800, 2375, -3457); at (2.526, 1.070, -0.487)
H7: force (540, 434, 723); at (-2.398, -0.209, 1.213)
H8: force (-204, -621, 698); at (-3.029, -1.837, 0.928)
H9: force (1365, -614, 984); at (-3.445, -0.530, -0.171)
H10: force (-884, -2539, -2994); at (-1.655, -1.944, -1.152)
H11: force (-52, -566, -227); at (-0.621, -1.713, 0.241)
H12: force (-970, -1228, -1565); at (1.941, 1.400, 1.514)
H13: force (-438, -843, 352); at (1.578, -0.221, 0.806)
H14: force (467, -790, 552); at (3.543, 0.788, -0.325)
H15: force (240, -144, -37); at (2.179, 0.622, -1.422)
H16: force (-531, -960, 455); at (2.651, 2.166, -0.746)

Bond to hydrogen, length, relaxed length, force on H away from its neighbour:
C1–H7 1.060 1.089 900
C1–H8 1.066 1.092 874
C1–H9 1.163 1.088 -1789
C2–H10 0.994 1.091 4021
C2–H11 1.090 1.089 21
C5–H12 1.190 1.091 -2181
C5–H13 1.064 1.089 897
C6–H14 1.068 1.090 737
C6–H15 1.093 1.088 14
C6–H16 1.133 1.089 -1091